Distorted molecules, calculated positions (Å), relaxed positions (Å), forces (eV/Å, ±0.009) and work on the way back, half of force times distance (eV). Atoms in the order of the SMILES, hydrogens last

CS(=O)(=O)[C@@H](Nc1ccncc1)C(=O)O

C1: at (-3.54, -0.60, 0.79); relaxed (-3.52, -0.69, 0.79); force (3.42, -6.43, -1.25); work (0.32)
S2: at (-2.35, 0.57, 0.89); relaxed (-2.35, 0.61, 0.92); force (-0.04, 3.43, 3.51); work (0.12)
O3: at (-2.55, 1.58, -0.09); relaxed (-2.56, 1.56, -0.13); force (-0.15, 0.74, -1.56); work (0.02)
O4: at (-2.33, 1.07, 2.27); relaxed (-2.28, 1.06, 2.28); force (0.53, -1.26, -1.72); work (0.01)
C5: at (-0.82, -0.17, 0.46); relaxed (-0.78, -0.21, 0.52); force (1.65, -2.43, 2.24); work (0.15)
N6: at (0.14, 0.81, 0.19); relaxed (0.16, 0.83, 0.18); force (2.08, -0.05, -0.33); work (0.02)
C7: at (1.25, 0.58, -0.66); relaxed (1.24, 0.50, -0.65); force (-0.34, -5.57, 0.60); work (0.23)
C8: at (1.87, 1.51, -1.41); relaxed (1.90, 1.50, -1.36); force (-2.18, 0.93, 2.17); work (0.02)
C9: at (2.95, 1.17, -2.12); relaxed (2.98, 1.16, -2.15); force (4.40, -1.79, -3.98); work (0.13)
N10: at (3.48, -0.10, -2.33); relaxed (3.46, -0.08, -2.27); force (-3.34, 1.47, 2.42); work (0.12)
C11: at (2.71, -1.06, -1.57); relaxed (2.83, -1.03, -1.58); force (7.00, 0.33, -5.58); work (0.45)
C12: at (1.73, -0.90, -0.81); relaxed (1.72, -0.80, -0.77); force (-5.29, 6.48, 3.52); work (0.42)
C13: at (-0.36, -1.05, 1.72); relaxed (-0.35, -1.03, 1.73); force (1.18, 1.03, 0.90); work (0.02)
O14: at (-0.83, -2.10, 2.00); relaxed (-0.85, -2.10, 1.97); force (-0.51, -0.42, -0.42); work (0.01)
O15: at (0.65, -0.53, 2.51); relaxed (0.58, -0.48, 2.49); force (-0.89, 2.01, -2.22); work (0.10)
H16: at (-3.53, -1.03, -0.25); relaxed (-3.60, -0.99, -0.25); force (-0.36, 0.66, 0.91); work (0.03)
H17: at (-3.18, -1.54, 1.46); relaxed (-3.20, -1.50, 1.43); force (-0.89, 2.25, -1.21); work (0.07)
H18: at (-4.43, -0.26, 1.09); relaxed (-4.46, -0.26, 1.14); force (-3.18, 1.45, 1.07); work (0.07)
H19: at (-0.93, -0.90, -0.32); relaxed (-0.99, -0.90, -0.31); force (-0.48, -0.46, -0.74); work (0.01)
H20: at (-0.29, 1.61, -0.13); relaxed (-0.31, 1.68, -0.12); force (-1.35, 2.64, -0.56); work (0.10)
H21: at (1.51, 2.51, -1.29); relaxed (1.56, 2.53, -1.31); force (0.14, 0.70, -0.37); work (0.01)
H22: at (3.47, 1.96, -2.75); relaxed (3.50, 1.93, -2.71); force (-0.56, -0.89, 1.00); work (0.02)
H23: at (3.13, -2.01, -1.76); relaxed (3.22, -2.03, -1.68); force (0.30, -1.27, 0.02); work (0.03)
H24: at (1.29, -1.63, -0.23); relaxed (1.28, -1.63, -0.24); force (-0.73, -1.40, 0.79); work (0.00)
H25: at (0.83, 0.42, 2.14); relaxed (0.80, 0.38, 2.10); force (-0.39, -2.17, 0.78); work (0.03)

Sum of the work: 2.55 eV. Energy above the relaxed shape: 2.50 eV

C=C(C)/C=C/N

C1: at (-1.87, 0.21, -1.26); relaxed (-1.87, 0.21, -1.26); force (-0.04, 0.02, -0.02); work (0.00)
C2: at (-0.78, 0.38, -0.50); relaxed (-0.78, 0.38, -0.50); force (-0.02, 0.05, -0.01); work (0.00)
C3: at (-0.37, 1.75, -0.03); relaxed (-0.37, 1.75, -0.03); force (-0.06, 0.06, -0.03); work (0.00)
C4: at (0.04, -0.76, -0.11); relaxed (0.04, -0.76, -0.11); force (0.14, 0.42, 0.15); work (0.00)
C5: at (1.15, -0.67, 0.64); relaxed (1.15, -0.67, 0.64); force (1.31, 3.43, 1.43); work (0.00)
N6: at (2.00, -1.73, 0.94); relaxed (2.00, -1.73, 0.94); force (0.14, 0.37, 0.11); work (0.00)
H7: at (-2.16, -0.77, -1.60); relaxed (-2.16, -0.77, -1.60); force (0.00, -0.01, 0.00); work (0.00)
H8: at (-2.49, 1.05, -1.55); relaxed (-2.49, 1.05, -1.55); force (0.02, -0.02, 0.01); work (0.00)
H9: at (-1.08, 2.50, -0.37); relaxed (-1.08, 2.50, -0.37); force (0.00, -0.03, -0.01); work (0.00)
H10: at (0.61, 2.02, -0.40); relaxed (0.61, 2.02, -0.40); force (-0.01, 0.00, 0.01); work (0.00)
H11: at (-0.33, 1.79, 1.06); relaxed (-0.33, 1.79, 1.06); force (-0.01, 0.00, -0.02); work (0.00)
H12: at (-0.27, -1.73, -0.48); relaxed (-0.27, -1.73, -0.48); force (0.06, -0.03, 0.04); work (0.00)
H13: at (1.60, 0.57, 1.13); relaxed (1.49, 0.28, 1.01); force (-1.46, -4.26, -1.64); work (0.80)
H14: at (1.59, -2.65, 0.81); relaxed (1.59, -2.65, 0.81); force (-0.08, 0.00, -0.03); work (0.00)
H15: at (2.47, -1.66, 1.83); relaxed (2.47, -1.66, 1.83); force (-0.01, 0.00, -0.01); work (0.00)

Sum of the work: 0.80 eV. Energy above the relaxed shape: 1.05 eV

COOC(=O)CC(=O)OC

C1: at (1.11, -2.50, 1.58); relaxed (1.10, -2.54, 1.65); force (1.59, -0.48, 5.71); work (0.20)
O2: at (2.29, -1.85, 1.28); relaxed (2.24, -1.91, 1.07); force (-1.30, 0.20, -3.52); work (0.40)
O3: at (1.68, -0.90, 0.07); relaxed (1.73, -0.98, 0.10); force (2.42, -2.64, 1.61); work (0.19)
C4: at (1.44, 0.17, 0.71); relaxed (1.46, 0.22, 0.67); force (-1.24, 4.33, 3.93); work (0.02)
O5: at (1.49, 0.47, 1.95); relaxed (1.61, 0.50, 1.82); force (-0.01, -1.18, -5.38); work (0.33)
C6: at (0.92, 1.12, -0.44); relaxed (0.89, 1.13, -0.39); force (0.96, 0.79, 1.64); work (0.03)
C7: at (-0.47, 0.75, -0.68); relaxed (-0.59, 0.88, -0.54); force (-9.07, -0.04, 5.54); work (0.93)
O8: at (-1.22, 0.08, 0.26); relaxed (-1.22, 0.08, 0.09); force (4.47, 2.07, -5.31); work (0.45)
O9: at (-1.27, 1.71, -1.35); relaxed (-1.11, 1.68, -1.48); force (10.49, 0.66, -0.55); work (0.87)
C10: at (-2.50, 1.73, -1.68); relaxed (-2.52, 1.51, -1.69); force (0.41, -13.61, 16.00); work (1.41)
H11: at (0.46, -1.76, 2.15); relaxed (0.51, -1.83, 2.21); force (0.54, -1.29, -0.63); work (0.04)
H12: at (0.56, -3.14, 0.97); relaxed (0.50, -3.02, 0.88); force (-0.32, -0.43, -2.09); work (0.08)
H13: at (1.67, -3.28, 2.30); relaxed (1.53, -3.28, 2.32); force (-1.65, 1.42, -0.68); work (0.11)
H14: at (0.94, 2.18, -0.02); relaxed (1.05, 2.16, -0.10); force (-0.05, -1.32, -0.82); work (0.04)
H15: at (1.56, 0.99, -1.30); relaxed (1.38, 0.96, -1.35); force (0.07, 0.29, -0.22); work (-0.01)
H16: at (-2.78, 0.55, -1.85); relaxed (-2.73, 0.48, -1.97); force (0.13, 1.89, 0.05); work (-0.07)
H17: at (-2.85, 2.03, -2.38); relaxed (-2.78, 2.19, -2.49); force (-6.13, 8.15, -14.95); work (1.26)
H18: at (-3.01, 1.74, -0.72); relaxed (-3.06, 1.75, -0.78); force (-1.29, 1.18, -0.35); work (0.05)

Sum of the work: 6.33 eV. Energy above the relaxed shape: 6.60 eV

Cc1cc(B(O)O)no1

C1: at (0.27, -2.21, -1.98); relaxed (0.38, -2.11, -2.04); force (1.06, 5.30, -4.85); work (0.47)
C2: at (0.04, -0.89, -1.23); relaxed (0.00, -0.99, -1.15); force (-2.59, -3.89, -2.26); work (0.16)
C3: at (0.45, -0.56, -0.01); relaxed (0.51, -0.49, 0.01); force (3.63, -1.55, -0.79); work (0.05)
C4: at (-0.22, 0.60, 0.25); relaxed (-0.35, 0.60, 0.33); force (7.51, 0.27, 10.18); work (-0.08)
B5: at (-0.08, 1.56, 1.59); relaxed (-0.26, 1.57, 1.54); force (-9.70, 2.80, -6.78); work (1.06)
O6: at (0.70, 1.40, 2.49); relaxed (0.76, 1.34, 2.41); force (4.28, -11.03, -4.17); work (0.63)
O7: at (-1.21, 2.56, 1.72); relaxed (-1.18, 2.57, 1.66); force (2.27, 0.07, 1.41); work (-0.01)
N8: at (-1.10, 0.71, -0.49); relaxed (-1.30, 0.73, -0.57); force (-12.11, 5.96, -8.34); work (1.60)
O9: at (-1.09, -0.11, -1.59); relaxed (-1.08, -0.27, -1.51); force (3.15, -1.74, 2.02); work (0.24)
H10: at (0.73, -1.81, -3.25); relaxed (0.62, -1.74, -3.04); force (-1.59, -1.30, 3.55); work (0.41)
H11: at (1.11, -2.64, -1.64); relaxed (1.25, -2.62, -1.64); force (3.16, -1.53, 1.54); work (0.21)
H12: at (-0.42, -2.97, -2.16); relaxed (-0.44, -2.83, -2.14); force (-1.92, -0.47, -0.01); work (-0.01)
H13: at (1.31, -0.99, 0.47); relaxed (1.36, -0.84, 0.55); force (0.16, -0.17, 0.30); work (0.00)
H14: at (0.85, 1.94, 3.06); relaxed (0.82, 1.95, 3.15); force (2.49, 9.50, 10.59); work (0.49)
H15: at (-1.18, 3.21, 2.53); relaxed (-1.08, 3.13, 2.43); force (0.21, -2.23, -2.38); work (0.22)

Sum of the work: 5.42 eV. Energy above the relaxed shape: 5.38 eV

FCc1cccc(CCc2ccccc2)c1

F1: at (-3.61, 1.57, 2.06); relaxed (-3.55, 1.49, 2.05); force (0.84, 0.12, 0.72); work (0.02)
C2: at (-2.26, 1.68, 1.89); relaxed (-2.19, 1.62, 1.78); force (0.52, -4.80, -4.28); work (0.40)
C3: at (-1.44, 0.24, 1.83); relaxed (-1.51, 0.28, 1.75); force (-1.01, 3.82, -1.41); work (0.17)
C4: at (-2.12, -0.91, 1.90); relaxed (-2.18, -0.88, 2.10); force (-6.90, 0.38, 4.58); work (0.67)
C5: at (-1.60, -2.10, 2.06); relaxed (-1.51, -2.10, 2.04); force (8.40, -3.77, -3.71); work (0.42)
C6: at (-0.06, -2.23, 1.49); relaxed (-0.19, -2.16, 1.64); force (-8.12, 12.12, 1.86); work (1.09)
C7: at (0.56, -0.88, 1.25); relaxed (0.50, -0.99, 1.29); force (3.58, -13.39, -0.73); work (0.61)
C8: at (1.97, -1.02, 0.72); relaxed (1.90, -1.06, 0.76); force (-7.00, -7.89, -1.93); work (0.36)
C9: at (1.93, -1.39, -0.70); relaxed (1.94, -1.29, -0.76); force (4.70, 6.80, -3.11); work (0.46)
C10: at (1.36, -0.18, -1.52); relaxed (1.29, -0.17, -1.52); force (-4.74, -4.04, 0.42); work (0.15)
C11: at (2.04, 0.91, -1.78); relaxed (1.99, 1.01, -1.78); force (0.20, 5.45, -1.57); work (0.27)
C12: at (1.43, 2.10, -2.41); relaxed (1.37, 2.08, -2.42); force (-0.64, -5.57, 1.65); work (0.07)
C13: at (0.11, 1.90, -2.78); relaxed (0.03, 1.99, -2.80); force (-1.47, 7.39, -3.76); work (0.43)
C14: at (-0.74, 0.90, -2.70); relaxed (-0.67, 0.82, -2.54); force (4.30, -6.62, 5.03); work (0.82)
C15: at (-0.04, -0.24, -1.90); relaxed (-0.05, -0.25, -1.91); force (-1.09, 1.46, -2.06); work (0.01)
C16: at (-0.12, 0.15, 1.40); relaxed (-0.18, 0.22, 1.35); force (-3.31, 9.24, 0.66); work (0.41)
H17: at (-1.69, 2.28, 2.42); relaxed (-1.77, 2.25, 2.56); force (1.41, 2.82, 4.24); work (0.20)
H18: at (-2.06, 2.16, 0.94); relaxed (-2.09, 2.13, 0.82); force (-0.52, -0.35, -0.88); work (0.07)
H19: at (-3.20, -0.94, 2.47); relaxed (-3.22, -0.84, 2.40); force (2.09, 0.84, -2.03); work (0.09)
H20: at (-1.99, -3.08, 2.24); relaxed (-2.03, -3.01, 2.31); force (-0.96, -0.04, 0.38); work (0.03)
H21: at (0.22, -3.10, 1.58); relaxed (0.33, -3.11, 1.59); force (3.98, -8.51, 0.42); work (0.26)
H22: at (2.37, -1.88, 1.15); relaxed (2.44, -1.86, 1.26); force (0.97, -1.36, 1.58); work (0.11)
H23: at (2.37, -0.28, 1.05); relaxed (2.43, -0.13, 0.99); force (5.93, 9.17, 2.67); work (0.79)
H24: at (1.47, -2.23, -0.97); relaxed (1.44, -2.23, -0.99); force (-1.55, -3.26, -0.53); work (0.03)
H25: at (3.06, -1.31, -1.08); relaxed (2.98, -1.39, -1.08); force (-2.05, -1.11, 0.71); work (0.13)
H26: at (3.02, 1.05, -1.41); relaxed (3.03, 1.08, -1.49); force (1.35, -0.11, 0.22); work (0.00)
H27: at (2.02, 2.91, -2.66); relaxed (1.93, 2.98, -2.62); force (0.82, 1.79, -0.38); work (0.02)
H28: at (-0.49, 2.81, -3.35); relaxed (-0.45, 2.82, -3.29); force (2.01, -1.60, 1.37); work (0.07)
H29: at (-1.74, 0.73, -2.89); relaxed (-1.71, 0.73, -2.84); force (-1.82, 0.40, -0.81); work (-0.05)
H30: at (-0.67, -1.13, -1.75); relaxed (-0.61, -1.16, -1.70); force (0.72, 0.34, 0.25); work (0.02)
H31: at (0.45, 1.04, 1.09); relaxed (0.33, 1.13, 1.06); force (-0.64, 0.31, 0.44); work (0.05)

Sum of the work: 8.14 eV. Energy above the relaxed shape: 8.57 eV

CC(=O)c1cc(F)no1

C1: at (0.87, 1.25, -1.74); relaxed (0.77, 1.24, -1.68); force (-1.48, 2.22, 3.80); work (0.18)
C2: at (1.12, 0.46, -0.49); relaxed (1.11, 0.39, -0.49); force (-2.69, -1.57, 0.28); work (0.07)
O3: at (2.16, 0.18, -0.01); relaxed (2.24, 0.17, -0.12); force (2.20, 0.09, 0.53); work (0.06)
C4: at (-0.11, -0.17, 0.31); relaxed (-0.02, -0.20, 0.27); force (6.28, 1.61, -2.88); work (0.32)
C5: at (-0.01, -0.95, 1.35); relaxed (-0.04, -0.98, 1.38); force (-0.05, -2.12, 3.97); work (0.09)
C6: at (-1.38, -1.17, 1.65); relaxed (-1.43, -1.18, 1.56); force (-1.36, 3.21, -4.23); work (0.21)
F7: at (-2.05, -1.90, 2.42); relaxed (-1.99, -1.88, 2.52); force (-0.63, -1.87, 2.80); work (0.10)
N8: at (-2.18, -0.46, 0.74); relaxed (-2.18, -0.58, 0.68); force (0.59, -3.44, 2.91); work (0.12)
O9: at (-1.27, -0.03, -0.10); relaxed (-1.27, 0.05, -0.16); force (-3.40, 3.67, -3.44); work (0.25)
H10: at (0.14, 2.04, -1.27); relaxed (0.14, 2.07, -1.38); force (1.31, -0.75, -1.13); work (0.05)
H11: at (1.76, 1.72, -2.09); relaxed (1.68, 1.60, -2.14); force (0.24, -0.06, -0.62); work (0.01)
H12: at (0.20, 0.72, -2.34); relaxed (0.19, 0.65, -2.40); force (-0.61, -1.00, -1.69); work (0.09)
H13: at (0.88, -1.24, 1.90); relaxed (0.79, -1.35, 1.95); force (-0.39, 0.01, -0.31); work (0.01)

Sum of the work: 1.55 eV. Energy above the relaxed shape: 1.56 eV